Enthalpies of isomers (calculated, gas phase, 298.15 K, ±0.9 kJ/mol):

C14H17NO

isomer,ΔH relative to the lowest isomer listed (kJ/mol)
NC(=O)[C@H]1C=CCC[C@@H]1Cc1ccccc1,0.0
NC(=O)[C@H]1C=CCC[C@H]1Cc1ccccc1,3.4

C10H17N

isomer,ΔH relative to the lowest isomer listed (kJ/mol)
C1CC[C@H]2N[C@H]3CC[C@H]3[C@@H]2C1,0.0
C1CC[C@H]2N[C@H]3CC[C@H]3[C@H]2C1,5.6
C1CC[C@H]2N[C@H]3CC[C@@H]3[C@H]2C1,99.0
C1CC[C@H]2N[C@H]3CC[C@@H]3[C@@H]2C1,131.1

C5H8BrNO2

isomer,ΔH relative to the lowest isomer listed (kJ/mol)
NC(=O)C[C@H](Br)[C@H]1CO1,0.0
NC(=O)C[C@H](Br)[C@@H]1CO1,2.7